## Acidities (computed, gas phase, 298.15 K, ±0.6 kcal/mol)

### NC1COC1(O)OCF

ion formed: atom; deprotonation enthalpy (kcal/mol)
NC1COC1([O-])OCF: O; 341.3

### CC(C)C(C(O)Oc1nc(N)n[nH]1)C(O)c1ccc2onnc2c1

CC(C)C(C([O-])Oc1nc(N)n[nH]1)C(O)c1ccc2onnc2c1: O; 329.0
CC(C)C(C(O)Oc1nc(N)n[n-]1)C(O)c1ccc2onnc2c1: N; 330.0
CC(C)C(C(O)Oc1nc(N)n[nH]1)C([O-])c1ccc2onnc2c1: O; 350.1
CC(C)C(C(O)Oc1nc([NH-])n[nH]1)C(O)c1ccc2onnc2c1: N; 357.0

### CC(=O)Nc1cncnc1

CC(=O)[N-]c1cncnc1: N; 338.4
[CH2-]C(=O)Nc1cncnc1: C; 359.5

### C[Si](C)(C)C[Si](C)(C)N(N)c1ccc(S(=O)(=O)NC2CC2)[nH]1

C[Si](C)(C)C[Si](C)(C)N(N)c1ccc(S(=O)(=O)NC2CC2)[n-]1: N; 330.6
C[Si](C)(C)C[Si](C)(C)N(N)c1ccc(S(=O)(=O)[N-]C2CC2)[nH]1: N; 342.5
C[Si](C)(C)C[Si](C)(C)N([NH-])c1ccc(S(=O)(=O)NC2CC2)[nH]1: N; 357.5